# Reaction thermochemistry (computed, isolated molecules, 298.15 K, machine-learned potential, ±0.03 eV)

reaction,type,heat of reaction (eV)
C#Cn1cnc(OC(F)(F)F)c1 + [H][H] ⇌ C=Cn1cnc(OC(F)(F)F)c1,hydrogenation of the C#C bond to C=C,-2.214
C#Cn1cnc(OC(F)(F)F)c1 + ClCl ⇌ C#Cn1cnc(OC(F)(F)F)c1Cl + Cl,chlorination of the aromatic ring,-1.007
C#Cn1cnc(OC(F)(F)F)c1 + ClCl ⇌ C#Cn1cc(OC(F)(F)F)nc1Cl + Cl,chlorination of the aromatic ring,-1.109
C#Cn1cnc(OC(F)(F)F)c1 + O[N+](=O)[O-] ⇌ C#Cn1cc(OC(F)(F)F)nc1[N+](=O)[O-] + O,nitration of the aromatic ring with nitric acid,-0.808
C#Cn1cnc(OC(F)(F)F)c1 + O[N+](=O)[O-] ⇌ C#Cn1cnc(OC(F)(F)F)c1[N+](=O)[O-] + O,nitration of the aromatic ring with nitric acid,-0.832
C=CC(OC(=O)CCC)C(F)(F)F + Cl ⇌ CCCC(=O)OC(C(C)Cl)C(F)(F)F,addition of hydrogen chloride to the C=C bond,-0.693
C=CC(OC(=O)CCC)C(F)(F)F + O ⇌ C=CC(O)C(F)(F)F + CCCC(=O)O,hydrolysis of the C(=O)-O bond,0.067
C=CC(OC(=O)CCC)C(F)(F)F + O ⇌ CCCC(=O)OC(CCO)C(F)(F)F,addition of water to the C=C bond,-0.576
C=CC(OC(=O)CCC)C(F)(F)F + BrBr ⇌ CCCC(=O)OC(C(Br)CBr)C(F)(F)F,addition of bromine to the C=C bond,-1.102
C=CC(OC(=O)CCC)C(F)(F)F + Br ⇌ CCCC(=O)OC(CCBr)C(F)(F)F,addition of hydrogen bromide to the C=C bond,-0.770
C=CC(OC(=O)CCC)C(F)(F)F + ClCl ⇌ C=CC(Cl)(OC(=O)CCC)C(F)(F)F + Cl,chlorination of a saturated carbon,-0.862
C=CC(OC(=O)CCC)C(F)(F)F + Cl ⇌ CCCC(=O)OC(CCCl)C(F)(F)F,addition of hydrogen chloride to the C=C bond,-0.717
C=CC(OC(=O)CCC)C(F)(F)F + ClCl ⇌ C=CC(OC(=O)CCCCl)C(F)(F)F + Cl,chlorination of a saturated carbon,-1.269
CC(=O)Nc1ccc(N)[nH]1 + ClCl ⇌ CC(=O)Nc1cc(Cl)c(N)[nH]1 + Cl,chlorination of the aromatic ring,-1.235
CC(=O)Nc1ccc(N)[nH]1 + ClCl ⇌ Nc1ccc(NC(=O)CCl)[nH]1 + Cl,chlorination of a saturated carbon,-1.165
CC(=O)Nc1ccc(N)[nH]1 + O ⇌ CC(=O)O + Nc1ccc(N)[nH]1,hydrolysis of the C(=O)-N bond,0.249
CC(=O)Nc1ccc(N)[nH]1 + ClCl ⇌ CC(=O)Nc1[nH]c(N)cc1Cl + Cl,chlorination of the aromatic ring,-1.249
CC(=O)Nc1ccc(N)[nH]1 + O[N+](=O)[O-] ⇌ CC(=O)Nc1cc([N+](=O)[O-])c(N)[nH]1 + O,nitration of the aromatic ring with nitric acid,-1.608
CC(=O)Nc1ccc(N)[nH]1 + O[N+](=O)[O-] ⇌ CC(=O)Nc1[nH]c(N)cc1[N+](=O)[O-] + O,nitration of the aromatic ring with nitric acid,-1.648
CC(=O)Nc1ccc(N)[nH]1 + C ⇌ CC + Nc1ccc(NC=O)[nH]1,exchange of groups with methane,0.387